Computed reaction enthalpies from bond strengths (gas phase, 298.15 K, bond dissociation enthalpies in kJ/mol, ±3 kJ/mol)

c1ccc(Cc2ccc(-c3cccs3)[nH]2)cc1 + C -> Cc1ccccc1 + Cc1ccc(-c2cccs2)[nH]1; broken C-C in c1ccc(Cc2ccc(-c3cccs3)[nH]2)cc1 363, C-H in C 438; formed C-C in Cc1ccccc1 431, C-H in Cc1ccc(-c2cccs2)[nH]1 356; ΔH 801 - 787 = 14 kJ/mol